Tautomeric equilibria (calculated, gas phase, 298.15 K, ±0.4 kcal/mol)

| tautomer A | tautomer B | ΔH (A to B) (kcal/mol) | ΔG (A to B) (kcal/mol) | B at equilibrium (%) |
| --- | --- | --- | --- | --- |
| O=Cc1cc(CO)[nH]n1 | O=CC1C=C(CO)N=N1 | 31.8 | 31.2 | <1 |
| O=Cc1cc(CO)[nH]n1 | O=Cc1cc(CO)n[nH]1 | 0.0 | 0.0 | 49 |
| O=Cc1cc(CO)[nH]n1 | OC=C1C=C(CO)N=N1 | 23.2 | 23.4 | <1 |
| NC(=O)CC(O)CCl | NC(O)=CC(O)CCl | 21.3 | 21.6 | <1 |
| NC(=O)CC(O)CCl | N=C(O)CC(O)CCl | 14.3 | 14.3 | <1 |
| C#CCCC=NO | C#CCCCN=O | 15.4 | 15.3 | <1 |